**Vibrations (computed, isolated molecules, harmonic)**

**NN[C@@]1(C(=O)O[C@H](O)[N+](=O)[O-])CCC[C@H](N)C1, C8H16N4O5**

Vibrational wavenumbers, cm⁻¹: 29, 47, 62, 92, 109, 114, 127, 143, 188, 226, 249, 269, 287, 308, 323, 342, 356, 360, 377, 406, 452, 467, 510, 514, 519, 548, 589, 630, 708, 745, 783, 794, 838, 859, 863, 866, 885, 911, 936, 940, 968, 991, 1041, 1057, 1068, 1081, 1114, 1139, 1146, 1160, 1196, 1213, 1240, 1256, 1273, 1308, 1320, 1329, 1330, 1337, 1363, 1385, 1387, 1391, 1395, 1396, 1430, 1454, 1476, 1486, 1493, 1502, 1516, 1637, 1657, 1684, 1799, 3000, 3016, 3050, 3052, 3057, 3070, 3092, 3097, 3116, 3171, 3471, 3485, 3488, 3574, 3594, 3732
Zero-point energy: 171.3 kcal/mol
Entropy at 298.15 K (vibrations below 60 cm^-1 counted as 60): 543.0 J/(mol K)
Rotational constants (GHz): 0.965, 0.276, 0.255

**NN[C@@]1(C(=O)c2nnsn2)CNCN(C(=O)OC2CCOCC2)C1, C12H19N7O4S**

Vibrational wavenumbers, cm⁻¹: 14, 19, 36, 46, 62, 68, 102, 103, 126, 157, 164, 189, 197, 224, 232, 238, 249, 282, 316, 330, 346, 372, 382, 407, 421, 436, 458, 471, 487, 516, 538, 552, 570, 591, 636, 656, 661, 668, 712, 768, 784, 796, 817, 833, 842, 853, 866, 885, 897, 900, 921, 936, 960, 970, 983, 1004, 1005, 1033, 1033, 1062, 1082, 1099, 1136, 1148, 1163, 1169, 1173, 1188, 1198, 1206, 1209, 1231, 1245, 1270, 1283, 1290, 1312, 1318, 1321, 1337, 1345, 1349, 1358, 1372, 1383, 1393, 1401, 1408, 1412, 1424, 1453, 1464, 1481, 1483, 1490, 1498, 1505, 1508, 1514, 1515, 1526, 1694, 1747, 1752, 2982, 2985, 3038, 3048, 3050, 3057, 3070, 3086, 3103, 3114, 3114, 3115, 3118, 3156, 3184, 3419, 3521, 3531, 3543
Zero-point energy: 217.7 kcal/mol
Entropy at 298.15 K (vibrations below 60 cm^-1 counted as 60): 639.8 J/(mol K)
Rotational constants (GHz): 0.590, 0.092, 0.089

**NN[C@@]1(C(F)(F)F)C[C@@H](Sc2onc3ncnnc23)C[C@@H]1C=O, C11H11F3N6O2S**

Vibrational wavenumbers, cm⁻¹: 21, 32, 34, 56, 74, 80, 99, 120, 145, 167, 192, 214, 220, 242, 254, 280, 306, 311, 324, 353, 370, 385, 397, 432, 434, 460, 522, 528, 565, 578, 587, 594, 623, 656, 688, 704, 714, 749, 751, 774, 800, 814, 864, 874, 887, 936, 944, 962, 976, 984, 1010, 1025, 1031, 1051, 1081, 1088, 1113, 1160, 1182, 1185, 1204, 1215, 1225, 1241, 1264, 1278, 1294, 1310, 1317, 1326, 1334, 1352, 1357, 1372, 1403, 1423, 1474, 1481, 1489, 1510, 1523, 1547, 1581, 1679, 1776, 2971, 3057, 3082, 3090, 3128, 3144, 3154, 3208, 3486, 3496, 3598
Zero-point energy: 150.7 kcal/mol
Entropy at 298.15 K (vibrations below 60 cm^-1 counted as 60): 610.3 J/(mol K)
Rotational constants (GHz): 0.426, 0.153, 0.147